**Conformers (computed, isolated molecules, atoms numbered as in the SMILES, hydrogens last, from a machine-learned potential, ±0.004 eV)**

C[C@@H]1CCC[C@@H](CNC(=O)O)[C@@H]2N[C@@H](CCOCCO)CC[C@H]21:

conformer: shape | relative energy (eV)
1: C5-C6-C7-N8 56°; C6-C7-N8-C9 117°; C7-N8-C9-O10 -6°; N8-C9-O11-H38 168°; N13-C14-C15-C16 -83°; hydrogen bond O11-H···O20 1.75 Å; hydrogen bond N13-H···O10 2.12 Å; hydrogen bond O20-H···O17 2.07 Å | 0.000
2: C5-C6-C7-N8 -156°; C6-C7-N8-C9 86°; C7-N8-C9-O10 10°; N8-C9-O11-H38 -178°; N13-C14-C15-C16 -178°; hydrogen bond N8-H···N13 2.28 Å; hydrogen bond O20-H···O17 2.26 Å | 0.140
3: C5-C6-C7-N8 178°; C6-C7-N8-C9 -170°; C7-N8-C9-O10 171°; N8-C9-O11-H38 -179°; N13-C14-C15-C16 179°; hydrogen bond N8-H···N13 1.94 Å | 0.145
4: C5-C6-C7-N8 -163°; C6-C7-N8-C9 103°; C7-N8-C9-O10 11°; N8-C9-O11-H38 -178°; N13-C14-C15-C16 -176°; C6 on C12 equatorial; C15 on C14 axial; C2 on C23 equatorial; hydrogen bond N8-H···N13 2.21 Å | 0.189
5: C5-C6-C7-N8 66°; C6-C7-N8-C9 103°; C7-N8-C9-O10 -176°; N8-C9-O11-H38 178°; N13-C14-C15-C16 -62° | 0.288

C[C@@H]1CCC[C@@H](CNC(=O)O)[C@@H]2N[C@H](CCOCCO)CC[C@@H]21:

1: C5-C6-C7-N8 80°; C6-C7-N8-C9 104°; C7-N8-C9-O10 -171°; N8-C9-O11-H38 177°; N13-C14-C15-C16 73°; C6 on C12 equatorial; C15 on C14 equatorial; C2 on C23 axial; hydrogen bond O11-H···O20 1.71 Å; hydrogen bond O20-H···O10 2.00 Å | 0.000
2: C5-C6-C7-N8 -161°; C6-C7-N8-C9 77°; C7-N8-C9-O10 17°; N8-C9-O11-H38 -178°; N13-C14-C15-C16 -69°; hydrogen bond N8-H···N13 2.14 Å; hydrogen bond N13-H···O17 2.05 Å | 0.255
3: C5-C6-C7-N8 -118°; C6-C7-N8-C9 70°; C7-N8-C9-O10 4°; N8-C9-O11-H38 -180°; N13-C14-C15-C16 54°; hydrogen bond N8-H···O20 1.93 Å; hydrogen bond O20-H···N13 1.94 Å | 0.265
4: C5-C6-C7-N8 -68°; C6-C7-N8-C9 110°; C7-N8-C9-O10 0°; N8-C9-O11-H38 -180°; N13-C14-C15-C16 71°; C6 on C12 equatorial; C15 on C14 equatorial; C2 on C23 axial; hydrogen bond N13-H···O17 2.09 Å | 0.375
5: C5-C6-C7-N8 70°; C6-C7-N8-C9 98°; C7-N8-C9-O10 5°; N8-C9-O11-H38 -180°; N13-C14-C15-C16 -176°; C6 on C12 equatorial; C15 on C14 equatorial; C2 on C23 axial | 0.427

C[C@@H]1CCC[C@](CO)(N(N)C=O)C1:

1: C5-C6-C7-O8 -44°; C6-C7-O8-H26 -60°; C5-C6-N9-N10 90°; C6-N9-N10-H27 114°; C6-N9-C11-O12 162°; C1 on C2 equatorial; C7 on C6 axial; N9 on C6 equatorial | 0.000
2: C5-C6-C7-O8 -60°; C6-C7-O8-H26 84°; C5-C6-N9-N10 -173°; C6-N9-N10-H27 -133°; C6-N9-C11-O12 162°; C1 on C2 equatorial; C7 on C6 axial; N9 on C6 equatorial | 0.068
3: C5-C6-C7-O8 -179°; C6-C7-O8-H26 165°; C5-C6-N9-N10 -149°; C6-N9-N10-H27 67°; C6-N9-C11-O12 -8°; C1 on C2 equatorial; C7 on C6 axial; N9 on C6 equatorial | 0.077
4: C5-C6-C7-O8 -60°; C6-C7-O8-H26 -178°; C5-C6-N9-N10 35°; C6-N9-N10-H27 -171°; C6-N9-C11-O12 -175°; C1 on C2 equatorial; C7 on C6 axial; N9 on C6 equatorial; hydrogen bond N10-H···O12 2.12 Å; hydrogen bond N10-H···O8 2.30 Å | 0.139
5: C5-C6-C7-O8 -49°; C6-C7-O8-H26 -68°; C5-C6-N9-N10 107°; C6-N9-N10-H27 -127°; C6-N9-C11-O12 -2°; C1 on C2 equatorial; C7 on C6 axial; N9 on C6 equatorial | 0.155

C[C@@H]1CCCO[C@H]1OC[C@H]1CCC[C@H](C)O[C@@H]2NC[C@@H](Cl)CS[C@@H]12:

1: O6-C7-O8-C9 -71°; C7-O8-C9-C10 90°; O8-C9-C10-C11 41°; C1 on C2 equatorial; O8 on C7 equatorial | 0.000
2: O6-C7-O8-C9 -67°; C7-O8-C9-C10 175°; O8-C9-C10-C11 -67°; C1 on C2 axial; O8 on C7 axial | 0.023
3: O6-C7-O8-C9 66°; C7-O8-C9-C10 -166°; O8-C9-C10-C11 52°; C1 on C2 equatorial; O8 on C7 equatorial | 0.027
4: O6-C7-O8-C9 -96°; C7-O8-C9-C10 102°; O8-C9-C10-C11 158°; C1 on C2 axial; O8 on C7 axial | 0.028
5: O6-C7-O8-C9 -65°; C7-O8-C9-C10 177°; O8-C9-C10-C11 59°; C1 on C2 axial; O8 on C7 axial | 0.132